Conformers (computed, gas phase, atoms numbered as in the SMILES, hydrogens last, ±0.4 kJ/mol)

**CC(=O)[C@@H](O)Cc1nnccc1C(C)(C)C**

conformer: shape | energy above the lowest (kJ/mol)
- 1: C1-C2-C4-O5 17°; C2-C4-O5-H21 73°; C2-C4-C6-C7 -57°; C4-C6-C7-N8 -30°; C11-C12-C13-C14 110°; hydrogen bond O5-H···N8 1.97 Å | 0.00
- 2: C1-C2-C4-O5 8°; C2-C4-O5-H21 162°; C2-C4-C6-C7 165°; C4-C6-C7-N8 59°; C11-C12-C13-C14 -1°; hydrogen bond O5-H···N8 1.96 Å | 4.10
- 3: C1-C2-C4-O5 15°; C2-C4-O5-H21 180°; C2-C4-C6-C7 166°; C4-C6-C7-N8 30°; C11-C12-C13-C14 8°; hydrogen bond O5-H···N8 1.98 Å | 4.24
- 4: C1-C2-C4-O5 29°; C2-C4-O5-H21 -169°; C2-C4-C6-C7 178°; C4-C6-C7-N8 -4°; C11-C12-C13-C14 109°; hydrogen bond O5-H···N8 2.06 Å | 9.33

**CC(=O)[C@@H](O)Cn1cnc(Br)c1OC[C@]12CCCC[C@@H]1ONC2**

- 1: C1-C2-C4-O5 170°; C2-C4-O5-H28 7°; C2-C4-C6-N7 67°; C4-C6-N7-C8 -117°; C10-C12-O13-C14 -89°; C14 on C15 axial; C23 on C15 equatorial; O21 on C20 equatorial; hydrogen bond O5-H···O3 1.97 Å | 0.00
- 2: C1-C2-C4-O5 -178°; C2-C4-O5-H28 -2°; C2-C4-C6-N7 86°; C4-C6-N7-C8 70°; C10-C12-O13-C14 50°; C14 on C15 axial; C23 on C15 equatorial; O21 on C20 equatorial; hydrogen bond O5-H···O3 1.93 Å | 1.15
- 3: C1-C2-C4-O5 -17°; C2-C4-O5-H28 80°; C2-C4-C6-N7 -75°; C4-C6-N7-C8 -96°; C10-C12-O13-C14 -45°; C14 on C15 axial; C23 on C15 equatorial; O21 on C20 equatorial | 1.67
- 4: C1-C2-C4-O5 179°; C2-C4-O5-H28 -1°; C2-C4-C6-N7 -59°; C4-C6-N7-C8 -70°; C10-C12-O13-C14 -47°; hydrogen bond O5-H···O3 1.96 Å | 9.51
- 5: C1-C2-C4-O5 -13°; C2-C4-O5-H28 95°; C2-C4-C6-N7 -54°; C4-C6-N7-C8 102°; C10-C12-O13-C14 79° | 18.48

**CC(=O)[C@@H](O)OC(=O)[C@@]1(Cl)CCNC1**

- 1: C1-C2-C4-O5 176°; C2-C4-O5-H19 15°; C2-C4-O6-C7 150°; C4-O6-C7-O8 1°; O6-C7-C9-Cl10 63°; hydrogen bond O5-H···O3 2.02 Å | 0.00
- 2: C1-C2-C4-O5 178°; C2-C4-O5-H19 15°; C2-C4-O6-C7 105°; C4-O6-C7-O8 -1°; O6-C7-C9-Cl10 72°; hydrogen bond O5-H···O3 2.02 Å | 0.99
- 3: C1-C2-C4-O5 178°; C2-C4-O5-H19 15°; C2-C4-O6-C7 109°; C4-O6-C7-O8 0°; O6-C7-C9-Cl10 76°; hydrogen bond O5-H···O3 2.02 Å | 1.05
- 4: C1-C2-C4-O5 178°; C2-C4-O5-H19 15°; C2-C4-O6-C7 111°; C4-O6-C7-O8 0°; O6-C7-C9-Cl10 73°; hydrogen bond O5-H···O3 2.03 Å | 1.08
- 5: C1-C2-C4-O5 171°; C2-C4-O5-H19 20°; C2-C4-O6-C7 156°; C4-O6-C7-O8 -7°; O6-C7-C9-Cl10 -69°; hydrogen bond O5-H···O3 2.06 Å | 5.71